Calculated geometry (isolated molecules, Å, at the energy minimum)

19
C9H9N
H -1.1490 3.7824 0.4025
N -1.4127 -0.2090 0.7795
C -0.2513 1.8966 0.9851
C -0.4219 -2.1669 -0.2005
C 2.8383 -2.6677 -1.5446
C 0.8419 -0.1440 -0.0221
H -0.5234 -3.2022 -0.4886
C -0.2665 0.4535 0.5714
H 3.6708 -3.1465 -1.9966
H 1.7511 0.4193 -0.1752
H 0.7741 2.2668 0.9838
H -0.6275 1.9610 2.0061
C -1.4717 -1.4861 0.3985
C 1.8921 -2.1235 -1.0308
C 0.7712 -1.4792 -0.4194
H -2.4095 -1.9930 0.5850
C -1.1235 2.7476 0.0655
H -0.7419 2.7301 -0.9551
H -2.1406 2.3609 0.0554
SMILES: C#Cc1ccnc(CC)c1

17
C8H7NO
O 1.4034 -0.7403 -1.5344
C -1.7809 2.2696 0.3633
C -2.4547 3.2689 0.3129
H -3.0472 4.1485 0.2647
C -1.0515 0.2340 1.5463
H 2.8255 -1.8975 -0.5575
C -0.9880 1.0803 0.4258
H -1.6959 0.4693 2.3788
H 1.5060 -2.8031 -1.3105
H -0.2894 -1.5770 2.3924
C -0.2697 -0.9000 1.5490
C 0.5996 -0.4421 -0.4992
C 2.1616 -1.9422 -1.4176
C -0.1464 0.7386 -0.6178
H 2.7319 -2.0081 -2.3376
N 0.5527 -1.2489 0.5435
H -0.0570 1.3501 -1.5020
SMILES: C#Cc1ccnc(OC)c1

19
C8H7NO2S
H -1.5026 -2.9638 -0.0608
H 0.3699 2.0971 -2.6263
O 1.3004 2.4712 0.7338
C -0.9629 -2.0300 -0.1070
C -0.5176 -1.4135 1.0632
H -1.1483 -2.9273 4.3760
N -0.0349 -0.2773 -1.4556
C -0.9706 -2.4932 3.4232
H -1.0515 -1.8773 -2.2490
C 0.1726 -0.2043 0.9483
C -0.7064 -1.4236 -1.3300
C -0.7648 -1.9980 2.3430
C 0.4448 2.6920 -1.7220
O 2.6131 1.4136 -1.0888
S 1.3515 1.7780 -0.5205
C 0.3835 0.2896 -0.3279
H -0.5336 2.9365 -1.3189
H 1.0276 3.5943 -1.8927
H 0.5297 0.3361 1.8118
SMILES: C#Cc1ccnc(S(C)(=O)=O)c1

14
C7H5NS
C 0.6953 -0.4441 1.1188
H 1.3977 -0.3393 1.9312
C 0.4677 0.6122 0.2307
S -2.2564 -1.0402 -2.1999
C 1.1591 1.8552 0.3769
H 2.2620 3.8222 0.6196
C -0.0038 -1.6230 0.9281
H -2.5323 -2.2999 -1.8480
C -1.0957 -0.8068 -0.8962
H 0.1469 -2.4613 1.5951
C -0.4476 0.4259 -0.7993
H -0.6504 1.2171 -1.5060
N -0.8883 -1.8191 -0.0568
C 1.7458 2.9012 0.5058
SMILES: C#Cc1ccnc(S)c1

22
C10H11N
C -0.1868 0.5824 0.1812
H 2.5220 -2.3749 0.6083
H 0.0010 4.0295 0.5222
H -0.9246 3.0771 -0.7252
C -1.1648 -0.9164 -1.4145
H 0.7052 1.9223 1.6240
N -0.2417 -1.8576 -1.2294
C -0.1281 1.8503 0.9396
H -1.9356 -1.1471 -2.1396
C 1.7854 -3.7985 -0.7464
H 1.0244 -4.0507 -1.4702
C 0.7807 -0.3992 0.3761
H -1.9773 1.0097 -0.9601
C 0.7253 -1.5970 -0.3374
H 2.5675 -4.5147 -0.5440
C -1.4022 2.5349 1.3720
C -0.5665 3.1414 0.2916
H -2.3289 2.0575 1.0905
C -1.1874 0.3022 -0.7478
C 1.7556 -2.6219 -0.1165
H 1.5834 -0.2382 1.0846
H -1.4063 3.0087 2.3411
SMILES: C=Cc1cc(C2CC2)ccn1